Distorted molecules, calculated positions (Å) and forces (kJ/mol/Å, ±0.9). Atoms in the order of the SMILES, hydrogens last

# O=C(NO)Nc1ccc(Cl)cc1

Energy above the relaxed shape: 106.3 kJ/mol

atom x y z Fx Fy Fz
O1 1.835 -1.134 1.659 -201.9 -23.9 34.5
C2 0.593 -1.272 1.697 336.3 -2.9 -3.2
N3 0.040 -2.092 2.737 130.2 163.1 -97.1
O4 -1.203 -2.511 2.370 -418.3 23.7 295.7
N5 -0.246 -0.712 0.799 -192.1 -178.7 222.9
C6 0.017 0.181 -0.205 -309.0 -19.8 -60.2
C7 1.220 0.738 -0.431 127.0 153.3 -135.9
C8 1.279 1.671 -1.522 284.1 -81.5 53.4
C9 0.225 2.003 -2.375 68.4 -162.6 275.7
Cl10 0.457 3.048 -3.615 25.3 155.1 -191.2
C11 -1.000 1.444 -2.089 -9.6 -179.2 232.0
C12 -1.134 0.506 -0.989 63.8 166.4 -198.7
H13 0.626 -2.898 2.853 43.3 -19.1 2.4
H14 -1.803 -2.232 3.209 183.2 -105.0 -293.9
H15 -1.228 -0.993 0.971 101.0 37.5 -44.3
H16 2.069 0.429 0.210 -52.7 54.0 -78.8
H17 2.348 1.985 -1.746 -163.0 8.7 8.7
H18 -1.840 1.734 -2.652 -92.7 7.1 -56.0
H19 -2.143 0.084 -0.863 76.4 4.2 33.8

Bond to hydrogen, length, relaxed length, force on H away from its neighbour:
N3–H13 1.003 1.011 40.9
O4–H14 1.069 0.961 -361.1
N5–H15 1.036 1.006 -113.3
C7–H16 1.108 1.076 -101.0
C8–H17 1.136 1.080 -152.6
C11–H18 1.052 1.078 105.9
C12–H19 1.101 1.082 -67.8

# COC[C@H]1CN=NN1

Energy above the relaxed shape: 237.1 kJ/mol

atom x y z Fx Fy Fz
C1 -2.362 -1.096 0.697 203.2 -642.8 -169.3
O2 -1.300 -0.372 0.936 357.1 279.5 28.4
C3 -0.224 -0.638 0.049 180.1 115.0 72.1
C4 0.898 0.437 0.391 204.6 -154.2 -119.2
C5 2.195 0.253 -0.568 -581.6 -142.4 -322.3
N6 1.682 1.399 -1.757 343.9 -316.0 -21.7
N7 0.919 2.144 -1.255 -362.9 167.2 158.8
N8 0.528 1.799 0.055 -138.9 -9.9 205.3
H9 -3.149 -0.904 1.268 -293.8 93.5 266.8
H10 -1.984 -2.253 0.836 -145.8 191.6 -1.0
H11 -2.645 -1.098 -0.306 -70.2 31.1 -194.7
H12 0.327 -1.579 0.221 -84.4 -22.8 27.5
H13 -0.521 -0.630 -1.018 -7.1 31.9 42.5
H14 1.271 0.294 1.463 -89.2 45.5 -130.2
H15 3.011 0.797 -0.281 239.7 33.5 95.3
H16 2.191 -0.772 -1.220 68.9 246.6 200.3
H17 -0.478 1.938 0.387 176.2 53.0 -138.7

Bond to hydrogen, length, relaxed length, force on H away from its neighbour:
C1–H9 0.991 1.085 405.1
C1–H10 1.225 1.094 -226.1
C1–H11 1.042 1.093 206.4
C3–H12 1.104 1.098 -18.4
C3–H13 1.108 1.099 -38.8
C4–H14 1.144 1.088 -156.8
C5–H15 1.022 1.090 236.0
C5–H16 1.215 1.087 -315.8
N8–H17 1.068 1.009 -202.1

# CSCOCOCCl

Energy above the relaxed shape: 12.7 kJ/mol

atom x y z Fx Fy Fz
C1 0.834 -0.044 -2.355 -73.3 -35.0 -124.6
S2 2.095 0.488 -1.240 13.3 47.8 58.7
C3 1.067 1.232 0.074 58.7 -56.6 26.2
O4 0.889 0.408 1.236 -20.8 22.6 -17.4
C5 0.300 -0.826 0.997 -53.0 5.8 -9.2
O6 -1.018 -0.750 0.450 82.0 24.5 -32.0
C7 -1.899 -0.170 1.296 -71.5 -0.7 51.4
Cl8 -2.414 -1.349 2.584 3.3 26.1 5.5
H9 0.221 0.766 -2.787 35.3 -17.3 38.5
H10 0.180 -0.787 -1.922 -23.8 -3.4 29.2
H11 1.301 -0.556 -3.205 18.7 24.2 20.2
H12 1.601 2.107 0.437 -16.8 -7.6 -4.6
H13 0.109 1.495 -0.357 -16.1 12.2 -10.4
H14 0.821 -1.367 0.245 65.9 -49.9 -43.2
H15 0.239 -1.372 1.934 24.2 13.7 14.7
H16 -2.791 0.056 0.749 -45.0 5.3 -23.0
H17 -1.532 0.725 1.789 18.8 -11.6 20.1

Bond to hydrogen, length, relaxed length, force on H away from its neighbour:
C1–H9 1.104 1.088 -47.4
C1–H10 1.080 1.087 28.4
C1–H11 1.097 1.088 -19.0
C3–H12 1.087 1.085 -15.9
C3–H13 1.083 1.092 21.3
C5–H14 1.063 1.088 88.3
C5–H15 1.086 1.087 4.4
C7–H16 1.070 1.083 50.4
C7–H17 1.086 1.087 5.9

# CO[C@H](O)COP(=O)(O)O

Energy above the relaxed shape: 872.1 kJ/mol

atom x y z Fx Fy Fz
C1 -0.137 1.192 -2.237 -533.0 900.7 -171.8
O2 -0.137 0.999 -0.966 -413.0 -121.6 583.7
C3 1.030 0.704 -0.409 280.9 -146.8 555.7
O4 1.554 -0.543 -0.682 1130.9 1735.7 -949.5
C5 0.967 0.719 1.277 -75.0 -2152.7 -735.6
O6 -0.220 0.018 1.720 -109.5 413.4 176.9
P7 -1.000 -1.147 1.213 437.2 -888.3 203.8
O8 0.173 -2.170 0.856 -394.6 222.7 72.9
O9 -1.973 -1.914 2.498 106.7 348.2 -335.1
O10 -1.953 -0.857 0.098 -62.2 434.9 -334.2
H11 0.087 0.440 -2.703 265.4 -756.5 -536.0
H12 0.425 2.047 -2.370 194.8 147.8 -134.3
H13 -1.182 1.641 -2.710 191.4 -151.3 164.5
H14 1.681 1.586 -0.505 71.9 -85.6 -105.5
H15 1.175 -1.151 -0.418 -1065.9 -1605.0 778.6
H16 1.683 0.065 1.771 91.0 72.0 -81.0
H17 0.942 1.507 1.464 -100.5 2050.6 593.8
H18 -1.363 -2.570 2.778 88.3 -101.6 40.4
H19 -1.521 0.052 -0.491 -104.7 -316.6 212.5

Bond to hydrogen, length, relaxed length, force on H away from its neighbour:
C1–H11 0.913 1.088 962.2
C1–H12 1.032 1.091 245.9
C1–H13 1.232 1.085 -280.7
C3–H14 1.100 1.094 -16.9
O4–H15 0.764 0.975 2076.3
C5–H16 1.088 1.089 -20.2
C5–H17 0.810 1.086 2134.4
O9–H18 0.939 0.961 140.5
O10–H19 1.166 0.975 -392.9

# Cc1ccc([C@H](CN)CCO)cc1

Energy above the relaxed shape: 274.3 kJ/mol

atom x y z Fx Fy Fz
C1 1.769 3.362 -2.818 13.4 -6.1 -4.7
C2 1.144 2.334 -1.917 90.7 83.7 -96.3
C3 -0.127 2.525 -1.380 391.1 392.3 -436.4
C4 -0.394 1.533 -0.645 -1313.5 205.2 554.8
C5 -0.007 0.422 -0.181 430.3 -524.0 92.2
C6 -0.628 -0.608 0.732 -33.6 38.7 -4.7
C7 0.291 -0.937 1.916 7.7 3.9 -3.5
N8 -0.505 -1.354 3.081 -1.2 3.8 -1.7
C9 -1.036 -1.846 -0.081 1.5 4.0 -11.3
C10 -1.542 -3.027 0.736 1.4 2.4 5.7
O11 -2.589 -2.682 1.618 2.7 0.5 2.2
C12 1.264 0.227 -0.726 108.6 -115.5 11.4
C13 1.829 1.167 -1.577 19.6 -2.4 -7.4
H14 1.010 3.907 -3.377 -0.7 -0.7 0.6
H15 2.339 4.090 -2.239 -0.3 -0.1 0.4
H16 2.450 2.898 -3.528 2.0 2.7 -2.4
H17 -0.683 3.418 -1.634 -26.9 -35.1 34.5
H18 -1.681 1.755 -0.119 294.9 -53.3 -119.0
H19 -1.538 -0.168 1.150 -2.1 6.9 -3.9
H20 0.960 -1.759 1.655 0.2 0.0 0.2
H21 0.919 -0.070 2.137 0.7 -0.1 0.2
H22 -0.909 -0.535 3.519 -0.3 -1.2 -0.8
H23 0.088 -1.784 3.779 0.1 -0.1 -2.1
H24 -1.810 -1.543 -0.791 1.5 0.3 1.9
H25 -0.176 -2.179 -0.672 -0.8 -0.3 1.4
H26 -1.927 -3.789 0.060 0.1 0.0 -1.7
H27 -0.713 -3.478 1.293 -0.7 0.0 -0.7
H28 -2.140 -2.250 2.360 -2.7 -1.4 -2.7
H29 1.819 -0.672 -0.488 19.9 -5.2 -7.2
H30 2.816 0.992 -1.987 -3.7 0.7 1.1

Bond to hydrogen, length, relaxed length, force on H away from its neighbour:
C1–H14 1.089 1.089 -0.2
C1–H15 1.091 1.091 0.0
C1–H16 1.088 1.088 1.7
C3–H17 1.082 1.082 -23.2
C4–H18 1.408 1.083 -322.4
C6–H19 1.094 1.094 3.0
C7–H20 1.091 1.091 0.1
C7–H21 1.093 1.093 0.4
N8–H22 1.013 1.013 -1.2
N8–H23 1.012 1.012 -1.3
C9–H24 1.093 1.093 -2.2
C9–H25 1.095 1.095 -1.3
C10–H26 1.089 1.089 1.0
C10–H27 1.096 1.096 -0.9
O11–H28 0.969 0.969 -3.9
C12–H29 1.083 1.083 12.9
C13–H30 1.083 1.083 -3.9

# CS(=O)(=O)/C=C/C=C/C#N

Energy above the relaxed shape: 603.2 kJ/mol

atom x y z Fx Fy Fz
C1 1.081 2.147 2.237 717.7 925.6 -1977.3
S2 0.108 2.035 0.626 -564.9 409.0 -189.3
O3 0.644 2.474 -0.761 -21.4 -114.7 478.6
O4 -1.232 2.679 1.050 354.2 -79.1 -96.8
C5 -0.505 0.477 0.392 25.0 -402.2 458.6
C6 -0.206 -0.356 -0.583 -152.7 -198.8 33.5
C7 -0.590 -1.808 -0.778 -59.4 607.3 606.5
C8 -0.389 -2.320 -1.887 311.3 13.8 -872.3
C9 -0.663 -3.639 -2.171 -26.0 -4.6 -7.4
N10 -0.981 -4.719 -2.347 -42.0 -207.5 -44.8
H11 0.937 1.623 2.876 -386.6 -1046.4 1355.4
H12 1.396 3.191 2.152 -43.9 -27.7 106.3
H13 2.033 1.618 1.494 -151.6 114.8 275.5
H14 -0.844 -0.078 1.384 23.0 169.8 -173.9
H15 0.173 0.136 -1.370 177.1 110.8 -309.5
H16 -1.100 -2.224 0.057 -14.9 -83.2 39.5
H17 0.120 -1.664 -2.888 -145.0 -186.6 317.1

Bond to hydrogen, length, relaxed length, force on H away from its neighbour:
C1–H11 0.839 1.087 1752.5
C1–H12 1.094 1.088 -47.3
C1–H13 1.318 1.086 -310.8
C5–H14 1.186 1.082 -231.5
C6–H15 1.003 1.083 364.3
C7–H16 1.063 1.083 70.7
C8–H17 1.301 1.082 -394.9

# N#CC[C@H](Cl)C1CCC1

Energy above the relaxed shape: 27.7 kJ/mol

atom x y z Fx Fy Fz
N1 -3.397 -0.517 1.163 -88.5 -87.7 132.4
C2 -2.763 0.003 0.371 54.0 97.0 -135.0
C3 -2.005 0.701 -0.659 55.5 79.9 67.8
C4 -0.646 1.185 -0.074 -10.0 -206.5 -154.9
Cl5 0.181 2.081 -1.375 -0.9 25.7 3.8
C6 0.200 -0.017 0.356 -22.4 54.8 75.9
C7 0.673 -1.081 -0.649 105.2 59.1 65.0
C8 2.011 -1.158 0.225 -103.6 72.2 -92.0
C9 1.640 0.227 0.871 22.0 -55.3 -349.8
H10 -1.870 0.055 -1.496 38.9 -61.3 -54.6
H11 -2.539 1.560 -1.049 -30.3 9.1 22.8
H12 -0.828 1.831 0.732 -6.8 96.7 95.1
H13 -0.351 -0.519 1.154 -12.2 2.6 3.6
H14 0.890 -0.602 -1.607 -8.4 -30.8 -2.6
H15 0.066 -1.981 -0.744 11.9 12.9 -11.9
H16 2.928 -1.263 -0.343 15.6 17.1 6.1
H17 1.942 -1.936 0.936 -5.1 -86.8 72.5
H18 1.796 0.337 1.887 27.6 33.9 184.5
H19 2.143 1.013 0.258 -42.5 -32.5 71.2

Bond to hydrogen, length, relaxed length, force on H away from its neighbour:
C3–H10 1.066 1.090 85.0
C3–H11 1.084 1.088 13.9
C4–H12 1.049 1.089 133.8
C6–H13 1.092 1.093 7.6
C7–H14 1.093 1.089 -12.9
C7–H15 1.090 1.088 -16.2
C8–H16 1.084 1.086 8.3
C8–H17 1.056 1.087 113.1
C9–H18 1.034 1.087 189.1
C9–H19 1.117 1.089 -81.1

# N[C@H]1C[C@H]1/C=C\C(=O)O

Energy above the relaxed shape: 129.0 kJ/mol

atom x y z Fx Fy Fz
N1 -2.093 1.255 1.074 315.0 -138.6 19.1
C2 -0.697 0.976 1.597 -305.1 -339.5 -343.8
C3 -0.455 -0.458 2.000 129.8 169.3 -61.7
C4 0.134 0.115 0.640 -151.5 -102.7 82.9
C5 -0.460 -0.511 -0.565 358.0 80.0 -196.2
C6 0.409 -0.798 -1.719 -705.3 1.3 363.4
C7 1.775 -0.646 -1.938 104.4 168.3 64.6
O8 2.567 -0.096 -1.185 12.3 -82.1 -56.8
O9 2.049 -1.016 -3.194 -1.0 -46.9 -9.9
H10 -2.622 1.284 1.893 -148.3 72.4 99.3
H11 -2.061 2.087 0.528 -39.8 72.3 2.9
H12 -0.148 1.697 2.030 143.5 238.7 161.5
H13 0.279 -0.573 2.804 -51.7 -42.1 -35.0
H14 -1.233 -1.164 1.800 -24.9 -20.6 43.9
H15 1.172 0.297 0.588 79.2 12.3 5.9
H16 -1.564 -0.593 -0.589 91.9 -20.2 -32.6
H17 -0.275 -1.110 -2.492 71.8 -38.6 -66.6
H18 2.986 -0.931 -3.262 121.8 16.7 -41.1

Bond to hydrogen, length, relaxed length, force on H away from its neighbour:
N1–H10 0.975 1.011 166.0
N1–H11 0.996 1.011 57.5
C2–H12 1.004 1.085 319.4
C3–H13 1.095 1.079 -55.9
C3–H14 1.069 1.079 23.5
C4–H15 1.055 1.076 79.7
C5–H16 1.107 1.083 -89.4
C6–H17 1.078 1.079 13.4
O9–H18 0.943 0.966 125.5